# Reaction enthalpies from bond strengths, computed (isolated molecules, 298.15 K, bond dissociation enthalpies in kcal/mol, ±0.6 kcal/mol)

Nc1ccc(-c2ccccc2)c(S)c1 + S -> Sc1ccccc1 + Nc1cccc(S)c1; broken C-C in Nc1ccc(-c2ccccc2)c(S)c1 118.3, S-H in S 90.9; formed C-S in Sc1ccccc1 87.6, C-H in Nc1cccc(S)c1 113.9; ΔH 209.2 - 201.5 = 7.7 kcal/mol